Calculated geometry (isolated molecules, Å, at the energy minimum)

**FC(F)(F)[C@@H]1CC[C@@H](C2CC2)C1, C9H13F3**

Rotational constants (GHz): 1.959, 0.499, 0.453

25
FC(F)(F)[C@@H]1CC[C@@H](C2CC2)C1 C9H13F3
C 0.1325 1.1424 1.0285
C -0.6439 -0.9359 0.1558
H -1.5560 1.9877 -0.0055
C -1.8925 -0.0968 0.5035
H -0.4127 -1.6023 0.9880
C -1.3729 1.3207 0.8376
C 1.8620 -0.5205 0.1560
H 0.6905 2.0688 0.9029
C 2.5219 -1.1809 -1.0205
H 3.1166 -2.0642 -0.8470
H -2.4279 -0.5269 1.3486
C 0.4951 0.0766 -0.0039
C -2.8840 -0.0740 -0.6257
F -2.3375 0.3590 -1.7735
F -3.9225 0.7316 -0.3611
F -3.3867 -1.2918 -0.8724
H 0.3463 0.7558 2.0291
H 2.0457 -0.9747 1.1229
H 0.4252 0.5263 -1.0006
C 3.0418 0.1337 -0.5029
H 3.9864 0.1335 0.0184
H 2.8505 1.0150 -1.0977
H -0.7855 -1.5573 -0.7265
H 1.9834 -1.1705 -1.9570
H -1.8757 1.7445 1.7033

**FC(F)(F)[C@@H]1CC[C@H](C2CC2)C1, C9H13F3**

Rotational constants (GHz): 2.193, 0.468, 0.432

25
FC(F)(F)[C@@H]1CC[C@H](C2CC2)C1 C9H13F3
H -2.4611 0.3824 0.9638
H -1.8772 2.0341 1.0391
C -1.4262 0.9772 -0.8423
H -2.2812 0.5123 -1.3309
H 1.1626 -2.9514 -0.6256
C 1.9303 -2.3685 -0.1374
C 1.8204 -2.1812 1.3525
H -0.5552 -1.4190 0.3375
C 0.1167 -0.5553 0.2619
F -2.4651 3.0415 -1.3027
H 0.6964 0.8232 -1.2785
C -1.6306 1.0327 0.6919
C 1.5281 -1.0362 0.4267
H 0.9796 -2.6399 1.8526
C -0.1422 0.1554 -1.0700
H -0.4509 0.0864 2.2848
H 0.4226 1.2837 1.3271
F -1.0548 2.3031 -2.7549
H 2.9167 -2.4688 -0.5629
F -0.3551 3.0849 -0.8722
H -0.2303 -0.5294 -1.9103
C -0.3287 0.4915 1.2816
H 2.2767 -0.2537 0.3830
C -1.3241 2.3513 -1.4426
H 2.7327 -2.1562 1.9278

**CSc1nnc(Br)c2ccc3cc(Cl)c(F)cc3c12, C13H7BrClFN2S**

Rotational constants (GHz): 0.404, 0.142, 0.106

26
CSc1nnc(Br)c2ccc3cc(Cl)c(F)cc3c12 C13H7BrClFN2S
F -2.3155 1.0079 3.3887
Cl -0.7955 -0.5996 5.2898
C 2.4018 -1.2536 -0.1874
C -0.4550 -0.4139 3.6187
C 0.8960 -0.8525 1.6617
H 2.7136 -2.0169 1.7650
N 1.0706 0.3100 -3.2653
C 2.0727 -1.4393 1.1128
H -1.7317 1.2139 0.9568
C 0.0249 -0.0861 0.8438
N -0.1379 0.7412 -2.8454
H -3.7218 1.9265 -2.8078
Br 3.4675 -0.9259 -3.1440
C -0.5109 0.6080 -1.5884
H 3.3095 -1.6667 -0.5977
H -2.6260 0.7706 -3.6166
C 1.5320 -0.5200 -1.0449
C 0.3237 0.0232 -0.5709
H -2.0821 2.4304 -3.3058
C 1.8342 -0.3090 -2.4176
C 0.6308 -1.0151 3.0354
S -2.1643 1.1312 -1.2851
C -1.0631 0.5520 1.4792
C -2.6879 1.6114 -2.9342
C -1.2847 0.3844 2.8197
H 1.2991 -1.6120 3.6394

**C[S@@](=O)C[C@@H](O)c1ccco1, C7H10O3S**

Rotational constants (GHz): 2.506, 0.481, 0.434

21
C[S@@](=O)C[C@@H](O)c1ccco1 C7H10O3S
H 2.3967 -3.7586 -1.2190
H -0.5224 0.0608 1.4200
H 0.2457 3.2812 1.5166
C 0.2414 -1.3514 -0.7153
H -1.6118 -0.3442 -0.8517
O -0.0979 0.6464 -1.8627
C -0.7425 3.0027 1.8764
H -0.6800 2.4156 2.7912
H -0.5116 1.5211 -1.7973
H 1.7897 -1.2597 -2.2217
C 1.3045 -1.7941 -1.4262
C 1.6137 -3.0936 -0.9021
O -0.1365 -2.2720 0.2148
S -1.5577 2.0339 0.6100
C 0.7157 -3.3289 0.0824
C -0.3509 0.6945 0.5486
H 0.6567 1.1121 0.5679
H -1.3490 3.8891 2.0420
O -1.4030 2.7867 -0.6705
C -0.5474 -0.0893 -0.7534
H 0.5466 -4.1525 0.7500

**C[S@@](=O)C[C@H](O)c1ccco1, C7H10O3S**

Rotational constants (GHz): 1.697, 0.678, 0.617

21
C[S@@](=O)C[C@H](O)c1ccco1 C7H10O3S
C -0.1814 -3.2509 -0.0872
C -1.9071 2.3165 -0.5254
H -0.6969 -3.3093 -1.0445
H 0.8541 -3.5732 -0.1741
H -0.7026 -3.8511 0.6541
O -0.9431 1.5094 -1.0544
C -1.5519 2.7314 0.7123
H -2.7647 2.4911 -1.1475
H 1.7167 0.9814 -1.3461
C -0.2710 2.1442 0.9807
C 0.7630 -0.8576 -0.8511
O 2.1641 0.5418 0.5641
O 0.6659 -1.5070 1.7012
H 0.1306 -0.8420 -1.7393
H 1.8332 -0.0689 1.2420
H 1.6364 -1.4906 -1.0098
H 0.3341 2.2416 1.8633
C 1.2169 0.5572 -0.4723
C 0.0458 1.4199 -0.1182
S -0.2158 -1.5569 0.4963
H -2.1261 3.3732 1.3560

**O=C(O)C[C@@H](CO)Cc1ccc(Cl)cc1, C11H13ClO3**

Rotational constants (GHz): 1.488, 0.196, 0.187

28
O=C(O)C[C@@H](CO)Cc1ccc(Cl)cc1 C11H13ClO3
C 2.3588 0.4455 -0.3055
H 2.9612 -3.0004 1.3202
H -1.8853 0.4646 1.6387
H -0.4009 -1.1864 -1.4080
H -1.7872 1.6378 -1.9445
C 3.7449 -1.0406 0.9593
C -2.1023 0.9364 -1.1747
C -0.9034 0.5652 -0.2839
O -3.1825 2.8644 -0.3141
H -2.4795 0.0317 -1.6486
H -0.4107 1.4835 0.0500
O -4.0753 0.8781 0.1931
C 1.6061 -1.7779 0.1737
H -3.9168 3.1384 0.2509
H -0.4611 -0.5562 1.4954
H 4.3044 0.9662 0.4614
O -2.1248 -1.3374 0.6489
C 0.0840 -0.2493 -1.1307
H 0.2899 0.2972 -2.0536
C 1.3753 -0.5375 -0.4188
C 3.5432 0.2047 0.3789
C -1.3414 -0.1998 0.9629
H 2.2020 1.4143 -0.7636
H -3.0252 -1.0253 0.5115
H 0.8506 -2.5495 0.1014
C -3.2277 1.5225 -0.3782
C 2.7858 -2.0383 0.8624
Cl 5.2179 -1.3521 1.8154